## Geometry, calculated (isolated molecules, Å, at the energy minimum)

### CS[C@H]1CC[C@@H]2NCCC[C@H]2C1, C10H19NS

31
CS[C@H]1CC[C@@H]2NCCC[C@H]2C1 C10H19NS
H 0.605 -2.284 -1.298
C 1.447 1.621 1.067
H 1.746 2.181 0.174
H 4.109 -0.578 1.235
H 0.984 2.339 1.749
H 3.433 1.744 1.927
C 1.106 -0.484 -0.246
H 3.647 0.415 -0.137
H -0.192 -2.108 0.260
S -3.197 0.887 -1.218
H 0.106 0.028 1.564
H -4.533 -0.876 -0.267
N 2.301 -1.081 0.340
H 2.403 0.512 2.645
H -4.033 -1.275 -1.930
H -2.160 -0.411 0.480
C 2.681 0.986 1.698
H 1.433 0.035 -1.157
H -0.466 1.696 -0.923
C 0.114 -1.565 -0.642
H -1.267 1.885 0.632
C -4.367 -0.481 -1.268
C 0.437 0.556 0.659
H -5.304 -0.080 -1.647
C 3.267 -0.071 0.766
H -1.821 -1.751 -1.583
C -0.786 1.157 -0.024
C -1.784 0.076 -0.426
H 2.026 -1.638 1.143
H -0.819 -0.473 -2.251
C -1.115 -0.963 -1.319

Rotational constants (GHz): 2.051, 0.411, 0.359

### N#Cc1cccc(C(=O)Cc2ccccc2)c1, C15H11NO

28
N#Cc1cccc(C(=O)Cc2ccccc2)c1 C15H11NO
C -1.836 -2.135 -2.445
H 3.196 2.484 1.032
C -1.172 0.894 1.496
H 0.756 2.671 0.738
H 0.228 -1.121 2.651
C -0.766 0.205 -1.374
C 0.878 -0.333 2.294
H -0.939 -1.510 -4.301
C 2.551 1.692 1.387
C -0.567 -0.110 -2.719
H 2.669 -1.310 2.947
H -0.329 1.110 -0.979
O -2.375 -1.156 1.564
H -2.601 -2.478 -0.459
H -1.412 1.757 0.875
C 0.195 0.780 -3.548
C 3.094 0.574 2.008
H -1.661 1.019 2.461
H -2.252 -3.042 -2.859
C 0.326 0.786 1.670
C -1.747 -0.369 0.886
C 1.174 1.796 1.220
C -1.101 -1.280 -3.258
C -1.501 -0.654 -0.564
C -2.034 -1.825 -1.107
N 0.809 1.503 -4.212
H 4.163 0.491 2.137
C 2.254 -0.438 2.462

Rotational constants (GHz): 0.640, 0.358, 0.265

### N#CCCC(=O)/N=C\C(F)(F)F, C6H5F3N2O

17
N#CCCC(=O)/N=C\C(F)(F)F C6H5F3N2O
H 2.125 1.444 -1.264
C -2.500 -0.839 0.282
C -1.978 0.083 1.370
N -0.960 0.821 1.297
H 1.708 0.579 1.072
F -2.857 -2.003 0.826
H -2.569 0.067 2.281
C 1.145 0.211 0.214
F -3.572 -0.315 -0.304
O -0.457 1.731 -0.734
H 1.366 0.013 -1.926
C 3.211 -0.323 -1.008
C -0.157 0.967 0.145
N 4.211 -0.897 -0.923
F -1.588 -1.087 -0.656
C 1.936 0.389 -1.078
H 0.937 -0.842 0.406

Rotational constants (GHz): 1.875, 0.449, 0.415

### O=C(Cc1ncno1)c1cccnc1, C9H7N3O2

21
O=C(Cc1ncno1)c1cccnc1 C9H7N3O2
C 1.148 -2.076 0.624
H 0.508 -2.781 0.113
N 2.763 -0.195 1.923
H 1.483 1.239 1.223
O -3.056 1.374 -0.582
C -3.174 1.914 -2.622
H 3.919 -1.780 2.524
N -1.829 1.828 -2.357
H 2.543 -3.515 1.405
C -0.356 -0.278 -0.199
N -3.957 1.660 -1.615
C 0.842 -0.716 0.569
C -1.835 1.492 -1.107
H -3.576 2.174 -3.585
C -0.671 1.214 -0.235
C 3.038 -1.499 1.962
C 1.681 0.175 1.235
O -1.060 -1.076 -0.775
C 2.266 -2.474 1.333
H -0.868 1.560 0.781
H 0.189 1.761 -0.618

Rotational constants (GHz): 2.632, 0.312, 0.295

### CS[C@H]1C[C@H](C(F)(F)F)C(=O)O1, C6H7F3O2S

19
CS[C@H]1C[C@H](C(F)(F)F)C(=O)O1 C6H7F3O2S
H -1.633 -0.128 1.270
F -2.111 1.514 -1.995
O 1.090 1.441 -1.904
C 0.004 -1.071 0.169
S 0.912 -1.039 1.724
H -0.210 1.738 0.642
F -2.695 2.279 -0.068
C -0.638 1.176 -0.188
O 0.787 -0.543 -0.910
H -0.232 -2.097 -0.101
C 0.505 0.770 -1.114
H 2.991 -2.085 2.094
H 2.852 -1.561 0.404
F -1.133 3.255 -1.183
C 2.331 -2.032 1.232
C -1.214 -0.157 0.269
H -1.981 -0.493 -0.428
H 2.017 -3.037 0.960
C -1.643 2.070 -0.873

Rotational constants (GHz): 1.703, 0.486, 0.432

### N[C@H](c1ccncn1)[N+](=O)[O-], C5H6N4O2

17
N[C@H](c1ccncn1)[N+](=O)[O-] C5H6N4O2
H 0.623 -0.824 -2.181
H 0.584 1.303 1.776
C 0.193 0.332 1.512
N -0.533 1.616 -1.385
C -0.804 -2.043 0.856
H 1.421 0.490 -2.799
N 1.228 -0.044 -1.966
C 0.171 -0.110 0.199
N -0.826 -1.728 2.149
N -0.331 -1.296 -0.141
H 1.378 1.495 -0.577
C 0.686 0.738 -0.939
O -0.913 2.444 -0.573
C -0.325 -0.533 2.464
H -0.342 -0.263 3.512
H -1.211 -3.006 0.583
O -0.999 1.429 -2.490

Rotational constants (GHz): 2.236, 0.810, 0.713